Vibrations, computed (isolated molecules, harmonic)

**O=C(C[C@H]1CC[C@@H]2CCCC[C@@H]2C1)c1nccc2c1CCCN2, C20H28N2O**

Harmonic vibrations (cm^-1): 12, 24, 32, 68, 83, 108, 110, 129, 164, 182, 199, 206, 244, 278, 296, 301, 315, 351, 369, 371, 386, 406, 417, 436, 459, 473, 484, 491, 532, 541, 577, 604, 612, 644, 653, 670, 714, 750, 780, 797, 821, 833, 837, 846, 870, 879, 889, 894, 905, 916, 929, 946, 979, 982, 990, 1002, 1008, 1023, 1038, 1050, 1075, 1076, 1094, 1103, 1105, 1115, 1126, 1135, 1152, 1155, 1180, 1187, 1203, 1208, 1214, 1229, 1230, 1260, 1262, 1275, 1288, 1297, 1305, 1308, 1312, 1321, 1330, 1334, 1350, 1356, 1364, 1369, 1371, 1379, 1381, 1384, 1387, 1392, 1393, 1398, 1404, 1421, 1462, 1467, 1471, 1484, 1488, 1490, 1491, 1494, 1497, 1500, 1506, 1513, 1518, 1535, 1620, 1636, 1738, 2990, 3003, 3008, 3012, 3016, 3018, 3020, 3024, 3029, 3035, 3047, 3049, 3052, 3053, 3058, 3060, 3066, 3071, 3072, 3076, 3082, 3094, 3101, 3108, 3134, 3167, 3185, 3627
Zero-point energy: 284.9 kcal/mol
Entropy at 298.15 K (vibrations below 60 cm^-1 counted as 60): 603.1 J/(mol K)
Rotational constants (GHz): 0.541, 0.134, 0.118

**COCC[C@H](C)C(F)(F)F, C6H11F3O**

Harmonic vibrations (cm^-1): 34, 68, 88, 110, 187, 203, 228, 244, 298, 319, 329, 408, 462, 523, 568, 585, 670, 785, 849, 894, 968, 1010, 1052, 1062, 1145, 1157, 1166, 1180, 1190, 1216, 1233, 1264, 1291, 1307, 1360, 1388, 1413, 1422, 1434, 1483, 1489, 1500, 1508, 1514, 1518, 1539, 2986, 2996, 3018, 3051, 3052, 3053, 3087, 3111, 3132, 3142, 3143
Zero-point energy: 107.8 kcal/mol
Entropy at 298.15 K (vibrations below 60 cm^-1 counted as 60): 435.0 J/(mol K)
Rotational constants (GHz): 2.595, 0.636, 0.615